## Electron affinities of radicals, calculated (isolated molecules, 298.15 K, from a machine-learned potential, ±0.02 eV)

radical: anion, electron affinity (eV)
- C=CC=CC(=O)[CH]C(F)F: C=CC=CC(=O)[CH-]C(F)F, 2.795
- CC(C)CCc1cccc([O])c1: CC(C)CCc1cccc([O-])c1, 2.295
- N#CC1=CC=C(c2ccncc2)[N]1: N#Cc1ccc(-c2ccncc2)[n-]1, 3.434